**Proton affinities (calculated, gas phase, 298.15 K, ±2 kJ/mol)**

**O=[N+]([O-])CN=CCc1ccccc1**

ion formed,atom,proton affinity (kJ/mol)
O=[N+]([O-])C[NH+]=CCc1ccccc1,N,901.3

**OCC=NCC1CC1**

ion formed,atom,proton affinity (kJ/mol)
OCC=[NH+]CC1CC1,N,954.1